Calculated acidities (isolated molecules, 298.15 K, ±2 kJ/mol)

NCc1cc(F)ccn1

{"ion_formed": "[NH-]Cc1cc(F)ccn1", "atom": "N", "deprotonation_enthalpy_kj_per_mol": 1611}

NCc1cc(N)ccn1

{"ion_formed": "[NH-]c1ccnc(CN)c1", "atom": "N", "deprotonation_enthalpy_kj_per_mol": 1484}
{"ion_formed": "[NH-]Cc1cc(N)ccn1", "atom": "N", "deprotonation_enthalpy_kj_per_mol": 1638}

NCc1cc(S)ccn1

{"ion_formed": "NCc1cc([S-])ccn1", "atom": "S", "deprotonation_enthalpy_kj_per_mol": 1380}
{"ion_formed": "[NH-]Cc1cc(S)ccn1", "atom": "N", "deprotonation_enthalpy_kj_per_mol": 1617}

NCc1cc([N+](=O)[O-])ccn1

{"ion_formed": "[NH-]Cc1cc([N+](=O)[O-])ccn1", "atom": "N", "deprotonation_enthalpy_kj_per_mol": 1569}

NCc1ccnc(-c2ccccc2)c1

{"ion_formed": "[NH-]Cc1ccnc(-c2ccccc2)c1", "atom": "N", "deprotonation_enthalpy_kj_per_mol": 1604}

NCc1ccnc(C(F)(F)F)c1

{"ion_formed": "[NH-]Cc1ccnc(C(F)(F)F)c1", "atom": "N", "deprotonation_enthalpy_kj_per_mol": 1585}

NCc1ccnc(C(N)=O)c1

{"ion_formed": "[NH-]C(=O)c1cc(CN)ccn1", "atom": "N", "deprotonation_enthalpy_kj_per_mol": 1512}
{"ion_formed": "[NH-]Cc1ccnc(C(N)=O)c1", "atom": "N", "deprotonation_enthalpy_kj_per_mol": 1599}

NCc1ccnc(C=O)c1

{"ion_formed": "[NH-]Cc1ccnc(C=O)c1", "atom": "N", "deprotonation_enthalpy_kj_per_mol": 1583}

NCc1ccnc(F)c1

{"ion_formed": "[NH-]Cc1ccnc(F)c1", "atom": "N", "deprotonation_enthalpy_kj_per_mol": 1596}

NCc1ccnc(S)c1

{"ion_formed": "NCc1ccnc([S-])c1", "atom": "S", "deprotonation_enthalpy_kj_per_mol": 1417}
{"ion_formed": "[NH-]Cc1ccnc(S)c1", "atom": "N", "deprotonation_enthalpy_kj_per_mol": 1600}

Nc1cc(C(=O)O)ccn1

{"ion_formed": "Nc1cc(C(=O)[O-])ccn1", "atom": "O", "deprotonation_enthalpy_kj_per_mol": 1405}
{"ion_formed": "[NH-]c1cc(C(=O)O)ccn1", "atom": "N", "deprotonation_enthalpy_kj_per_mol": 1486}

Nc1cc(C(F)(F)F)ccn1

{"ion_formed": "[NH-]c1cc(C(F)(F)F)ccn1", "atom": "N", "deprotonation_enthalpy_kj_per_mol": 1475}